Conformers (computed, isolated molecules, atoms numbered as in the SMILES, hydrogens last, ±0.4 kJ/mol)

**C[C@@H](OS(C)(=O)=O)c1ccco1**

{"conformer": "1", "shape": "C1-C2-O3-S4 -168°; C2-O3-S4-C5 -93°; C1-C2-C8-C9 133°", "delta_e_kj_per_mol": 0.00}
{"conformer": "2", "shape": "C1-C2-O3-S4 -171°; C2-O3-S4-C5 152°; C1-C2-C8-C9 137°", "delta_e_kj_per_mol": 8.36}
{"conformer": "3", "shape": "C1-C2-O3-S4 -129°; C2-O3-S4-C5 -172°; C1-C2-C8-C9 145°", "delta_e_kj_per_mol": 8.95}
{"conformer": "4", "shape": "C1-C2-O3-S4 -155°; C2-O3-S4-C5 132°; C1-C2-C8-C9 -119°", "delta_e_kj_per_mol": 11.94}

**C[C@@H](OS(C)(=O)=O)c1ccncc1**

{"conformer": "1", "shape": "C1-C2-O3-S4 -107°; C2-O3-S4-C5 174°; C1-C2-C8-C9 4°", "delta_e_kj_per_mol": 0.00}
{"conformer": "2", "shape": "C1-C2-O3-S4 -73°; C2-O3-S4-C5 -147°; C1-C2-C8-C9 105°", "delta_e_kj_per_mol": 0.53}
{"conformer": "3", "shape": "C1-C2-O3-S4 -165°; C2-O3-S4-C5 147°; C1-C2-C8-C9 -78°", "delta_e_kj_per_mol": 0.93}
{"conformer": "4", "shape": "C1-C2-O3-S4 73°; C2-O3-S4-C5 93°; C1-C2-C8-C9 -29°", "delta_e_kj_per_mol": 7.17}

**CCCCOS(C)(=O)=O**

{"conformer": "1", "shape": "C1-C2-C3-C4 -178°; C2-C3-C4-O5 -64°; C3-C4-O5-S6 177°; C4-O5-S6-C7 180°", "delta_e_kj_per_mol": 0.00}
{"conformer": "2", "shape": "C1-C2-C3-C4 -56°; C2-C3-C4-O5 -58°; C3-C4-O5-S6 169°; C4-O5-S6-C7 -180°", "delta_e_kj_per_mol": 0.42}
{"conformer": "3", "shape": "C1-C2-C3-C4 -180°; C2-C3-C4-O5 -180°; C3-C4-O5-S6 -180°; C4-O5-S6-C7 -180°", "delta_e_kj_per_mol": 0.74}
{"conformer": "4", "shape": "C1-C2-C3-C4 -178°; C2-C3-C4-O5 68°; C3-C4-O5-S6 -141°; C4-O5-S6-C7 -175°", "delta_e_kj_per_mol": 1.63}
{"conformer": "5", "shape": "C1-C2-C3-C4 -180°; C2-C3-C4-O5 -176°; C3-C4-O5-S6 -74°; C4-O5-S6-C7 -150°", "delta_e_kj_per_mol": 2.20}

**CO[C@@H](C)OS(C)(=O)=O**

{"conformer": "1", "shape": "C1-O2-C3-C4 171°; O2-C3-O5-S6 130°; C3-O5-S6-C7 177°", "delta_e_kj_per_mol": 0.00}
{"conformer": "2", "shape": "C1-O2-C3-C4 171°; O2-C3-O5-S6 129°; C3-O5-S6-C7 171°", "delta_e_kj_per_mol": 0.07}
{"conformer": "3", "shape": "C1-O2-C3-C4 112°; O2-C3-O5-S6 67°; C3-O5-S6-C7 -93°", "delta_e_kj_per_mol": 3.67}
{"conformer": "4", "shape": "C1-O2-C3-C4 161°; O2-C3-O5-S6 -67°; C3-O5-S6-C7 79°", "delta_e_kj_per_mol": 10.73}
{"conformer": "5", "shape": "C1-O2-C3-C4 -50°; O2-C3-O5-S6 162°; C3-O5-S6-C7 -141°", "delta_e_kj_per_mol": 13.61}

**CP(C)CCOS(C)(=O)=O**

{"conformer": "1", "shape": "C1-P2-C4-C5 180°; P2-C4-C5-O6 -177°; C4-C5-O6-S7 -74°; C5-O6-S7-C8 -152°", "delta_e_kj_per_mol": 0.00}
{"conformer": "2", "shape": "C1-P2-C4-C5 82°; P2-C4-C5-O6 -63°; C4-C5-O6-S7 -87°; C5-O6-S7-C8 -172°", "delta_e_kj_per_mol": 0.10}
{"conformer": "3", "shape": "C1-P2-C4-C5 77°; P2-C4-C5-O6 178°; C4-C5-O6-S7 174°; C5-O6-S7-C8 177°", "delta_e_kj_per_mol": 0.96}
{"conformer": "4", "shape": "C1-P2-C4-C5 -61°; P2-C4-C5-O6 -55°; C4-C5-O6-S7 153°; C5-O6-S7-C8 -171°", "delta_e_kj_per_mol": 1.00}
{"conformer": "5", "shape": "C1-P2-C4-C5 171°; P2-C4-C5-O6 64°; C4-C5-O6-S7 173°; C5-O6-S7-C8 176°", "delta_e_kj_per_mol": 1.52}

**CS(=O)(=O)OCCB(O)O**

{"conformer": "1", "shape": "C1-S2-O5-C6 176°; S2-O5-C6-C7 -137°; O5-C6-C7-B8 64°; C6-C7-B8-O9 -178°; C7-B8-O9-H18 0°; hydrogen bond O10-H···O4 1.92 Å", "delta_e_kj_per_mol": 0.00}
{"conformer": "2", "shape": "C1-S2-O5-C6 -89°; S2-O5-C6-C7 -91°; O5-C6-C7-B8 -55°; C6-C7-B8-O9 125°; C7-B8-O9-H18 -5°", "delta_e_kj_per_mol": 2.07}
{"conformer": "3", "shape": "C1-S2-O5-C6 -179°; S2-O5-C6-C7 -178°; O5-C6-C7-B8 -179°; C6-C7-B8-O9 -177°; C7-B8-O9-H18 -180°", "delta_e_kj_per_mol": 11.69}
{"conformer": "4", "shape": "C1-S2-O5-C6 -102°; S2-O5-C6-C7 84°; O5-C6-C7-B8 55°; C6-C7-B8-O9 57°; C7-B8-O9-H18 -178°", "delta_e_kj_per_mol": 13.22}
{"conformer": "5", "shape": "C1-S2-O5-C6 -174°; S2-O5-C6-C7 -178°; O5-C6-C7-B8 64°; C6-C7-B8-O9 -140°; C7-B8-O9-H18 -177°", "delta_e_kj_per_mol": 13.72}